# Computed conformers (isolated molecules, atoms numbered as in the SMILES, hydrogens last, from a machine-learned potential, ±0.4 kJ/mol)

## C=C[C@@H](O/C=C\N)C(C)=O

conformer,shape,energy above the lowest (kJ/mol)
1,C1-C2-C3-O4 -2°; C2-C3-O4-C5 -168°; C3-O4-C5-C6 -144°; C5-C6-N7-H17 -150°; C2-C3-C8-C9 -92°,0.00
2,C1-C2-C3-O4 136°; C2-C3-O4-C5 -173°; C3-O4-C5-C6 -145°; C5-C6-N7-H17 -22°; C2-C3-C8-C9 -82°,4.92
3,C1-C2-C3-O4 134°; C2-C3-O4-C5 -167°; C3-O4-C5-C6 -120°; C5-C6-N7-H17 26°; C2-C3-C8-C9 85°; hydrogen bond N7-H···O10 2.27 Å,6.79
4,C1-C2-C3-O4 -5°; C2-C3-O4-C5 -161°; C3-O4-C5-C6 -122°; C5-C6-N7-H17 153°; C2-C3-C8-C9 74°; hydrogen bond N7-H···O10 2.28 Å,8.42

## O=[N+]([O-])[C@@H](c1ccccc1)c1cccs1

conformer,shape,energy above the lowest (kJ/mol)
1,O1-N2-C4-C5 94°; N2-C4-C5-C6 -131°; N2-C4-C11-C12 86°,0.00
2,O1-N2-C4-C5 93°; N2-C4-C5-C6 51°; N2-C4-C11-C12 -112°,0.33
3,O1-N2-C4-C5 -77°; N2-C4-C5-C6 175°; N2-C4-C11-C12 105°,2.13

## O=C(O)/C=C/[C@@H]1C[C@H]1C1CCC1

conformer,shape,energy above the lowest (kJ/mol)
1,O1-C2-O3-H13 0°; O1-C2-C4-C5 0°; C4-C5-C6-C7 -147°; C7-C8-C9-C10 33°,0.00
2,O1-C2-O3-H13 0°; O1-C2-C4-C5 180°; C4-C5-C6-C7 -147°; C7-C8-C9-C10 -72°,1.51
3,O1-C2-O3-H13 0°; O1-C2-C4-C5 0°; C4-C5-C6-C7 25°; C7-C8-C9-C10 -94°,4.54
4,O1-C2-O3-H13 0°; O1-C2-C4-C5 -179°; C4-C5-C6-C7 28°; C7-C8-C9-C10 159°,5.89
5,O1-C2-O3-H13 0°; O1-C2-C4-C5 0°; C4-C5-C6-C7 31°; C7-C8-C9-C10 166°,7.94

## O=C(O)/C=C\[C@@H]1C[C@@H]1C1CCC1

conformer,shape,energy above the lowest (kJ/mol)
1,O1-C2-O3-H13 0°; O1-C2-C4-C5 -1°; C4-C5-C6-C7 -150°; C7-C8-C9-C10 -156°,0.00
2,O1-C2-O3-H13 0°; O1-C2-C4-C5 -1°; C4-C5-C6-C7 -151°; C7-C8-C9-C10 -160°,3.75
3,O1-C2-O3-H13 0°; O1-C2-C4-C5 -2°; C4-C5-C6-C7 -152°; C7-C8-C9-C10 -17°,4.02
4,O1-C2-O3-H13 0°; O1-C2-C4-C5 180°; C4-C5-C6-C7 -149°; C7-C8-C9-C10 -155°,6.18

## O=C(Nc1cnsc1)N[C@@H]1CCc2cccc(N(O)CO)c2CC1

conformer,shape,energy above the lowest (kJ/mol)
1,O1-C2-N3-C4 -2°; C2-N3-C4-C5 -174°; O1-C2-N9-C10 -8°; C2-N9-C10-C11 -72°; C16-C17-N18-O19 -19°,0.00
2,O1-C2-N3-C4 -5°; C2-N3-C4-C5 15°; O1-C2-N9-C10 -12°; C2-N9-C10-C11 -78°; C16-C17-N18-O19 17°,0.60
3,O1-C2-N3-C4 -3°; C2-N3-C4-C5 -174°; O1-C2-N9-C10 -9°; C2-N9-C10-C11 -74°; C16-C17-N18-O19 21°,1.56
4,O1-C2-N3-C4 176°; C2-N3-C4-C5 147°; O1-C2-N9-C10 10°; C2-N9-C10-C11 -155°; C16-C17-N18-O19 22°,4.41
5,O1-C2-N3-C4 -2°; C2-N3-C4-C5 -175°; O1-C2-N9-C10 -6°; C2-N9-C10-C11 -72°; C16-C17-N18-O19 33°,9.65

## CC(=O)CC(=O)CC(=O)O

conformer,shape,energy above the lowest (kJ/mol)
1,C1-C2-C4-C5 157°; C2-C4-C5-O6 140°; C4-C5-C7-C8 -42°; C5-C7-C8-O9 22°; C7-C8-O10-H18 -178°,0.00
2,C1-C2-C4-C5 -167°; C2-C4-C5-O6 117°; C4-C5-C7-C8 -56°; C5-C7-C8-O9 18°; C7-C8-O10-H18 -178°,2.91
3,C1-C2-C4-C5 -106°; C2-C4-C5-O6 143°; C4-C5-C7-C8 83°; C5-C7-C8-O9 -3°; C7-C8-O10-H18 179°,3.01
4,C1-C2-C4-C5 100°; C2-C4-C5-O6 -96°; C4-C5-C7-C8 72°; C5-C7-C8-O9 -6°; C7-C8-O10-H18 -180°,3.56